Calculated geometry and vibrations (gas phase, Å, at the energy minimum)

COc1nnc2[nH]nnc2n1, C4H4N6O

Vibrational wavenumbers, cm⁻¹: 98, 155, 213, 219, 229, 383, 410, 467, 502, 506, 590, 633, 687, 751, 776, 828, 860, 988, 996, 1056, 1075, 1142, 1187, 1226, 1243, 1292, 1351, 1398, 1427, 1459, 1498, 1506, 1540, 1608, 1622, 3062, 3144, 3184, 3666
Zero-point energy: 64.3 kcal/mol
Entropy at 298.15 K (vibrations below 60 cm^-1 counted as 60): 373.4 J/(mol K)
Rotational constants (GHz): 3.018, 0.854, 0.668

15
COc1nnc2[nH]nnc2n1 C4H4N6O
C 2.508 -0.331 1.536
O 1.140 -0.558 1.883
C 0.248 -0.302 0.935
N -1.029 -0.538 1.376
N -2.033 -0.333 0.562
C -1.693 0.098 -0.652
N -2.446 0.409 -1.735
N -1.644 0.800 -2.745
N -0.402 0.760 -2.367
C -0.389 0.327 -1.068
N 0.646 0.124 -0.252
H 2.666 0.714 1.278
H 2.798 -0.954 0.694
H 3.070 -0.597 2.423
H -3.441 0.379 -1.869

Cl/C=C/Cc1ccco1, C7H7ClO

Vibrational wavenumbers, cm⁻¹: 46, 69, 119, 212, 230, 304, 324, 521, 611, 641, 730, 751, 760, 821, 878, 890, 900, 919, 949, 967, 1012, 1031, 1105, 1174, 1201, 1244, 1250, 1294, 1321, 1367, 1427, 1471, 1551, 1646, 1684, 3039, 3080, 3178, 3216, 3258, 3268, 3292
Zero-point energy: 76.8 kcal/mol
Entropy at 298.15 K (vibrations below 60 cm^-1 counted as 60): 388.0 J/(mol K)
Rotational constants (GHz): 3.048, 0.674, 0.623

16
Cl/C=C/Cc1ccco1 C7H7ClO
Cl 0.506 2.867 -2.648
C 0.439 1.589 -1.487
C 1.527 1.106 -0.900
C 1.507 -0.018 0.101
C 0.151 -0.490 0.478
C -0.590 -1.571 0.130
C -1.846 -1.439 0.808
C -1.767 -0.288 1.515
O -0.558 0.308 1.327
H -0.560 1.230 -1.294
H 2.494 1.526 -1.147
H 2.063 -0.866 -0.305
H 2.042 0.299 0.999
H -0.280 -2.363 -0.530
H -2.684 -2.112 0.776
H -2.443 0.223 2.175

Cl/C=C\Cc1ccco1, C7H7ClO

Vibrational wavenumbers, cm⁻¹: 20, 44, 115, 182, 290, 340, 452, 548, 610, 642, 692, 744, 767, 788, 819, 876, 899, 921, 945, 960, 1025, 1046, 1106, 1170, 1188, 1244, 1252, 1292, 1324, 1374, 1423, 1474, 1553, 1647, 1682, 3040, 3128, 3176, 3230, 3259, 3270, 3294
Zero-point energy: 77.0 kcal/mol
Entropy at 298.15 K (vibrations below 60 cm^-1 counted as 60): 385.8 J/(mol K)
Rotational constants (GHz): 4.003, 0.622, 0.572

16
Cl/C=C\Cc1ccco1 C7H7ClO
Cl -2.716 1.251 -2.250
C -2.548 -0.251 -1.409
C -1.381 -0.754 -1.020
C -0.033 -0.129 -1.219
C 0.680 0.070 0.071
C 1.066 1.171 0.762
C 1.698 0.697 1.958
C 1.643 -0.653 1.900
O 1.025 -1.058 0.755
H -3.490 -0.741 -1.228
H -1.413 -1.701 -0.497
H 0.570 -0.773 -1.864
H -0.131 0.834 -1.714
H 0.917 2.191 0.456
H 2.133 1.283 2.748
H 1.980 -1.436 2.553

CO[N@]1C[C@@H]1CN, C4H10N2O

Vibrational wavenumbers, cm⁻¹: 65, 103, 186, 214, 243, 309, 379, 402, 503, 593, 727, 802, 871, 891, 922, 968, 1070, 1075, 1099, 1110, 1131, 1175, 1190, 1220, 1250, 1259, 1357, 1398, 1432, 1464, 1485, 1487, 1494, 1520, 1662, 3018, 3061, 3092, 3123, 3136, 3144, 3146, 3237, 3500, 3586
Zero-point energy: 93.1 kcal/mol
Entropy at 298.15 K (vibrations below 60 cm^-1 counted as 60): 365.2 J/(mol K)
Rotational constants (GHz): 4.166, 2.046, 1.542

17
CO[N@]1C[C@@H]1CN C4H10N2O
C -0.245 0.932 -2.281
O -0.394 0.588 -0.919
N 0.886 0.097 -0.481
C 0.836 -1.383 -0.389
C 0.716 -0.552 0.829
C -0.592 -0.425 1.570
N -0.856 0.903 2.108
H -0.007 0.050 -2.882
H 0.540 1.677 -2.408
H -1.204 1.337 -2.594
H 1.760 -1.883 -0.637
H -0.075 -1.829 -0.761
H 1.600 -0.420 1.441
H -0.587 -1.141 2.392
H -1.414 -0.695 0.912
H -0.840 1.570 1.347
H -0.123 1.174 2.752

O=CC[C@H](C[SiH3])B(O)O, C4H11BO3Si

Vibrational wavenumbers, cm⁻¹: 24, 79, 102, 135, 138, 198, 218, 230, 268, 304, 436, 457, 538, 560, 574, 624, 667, 729, 749, 802, 842, 931, 948, 958, 966, 988, 1028, 1035, 1068, 1074, 1119, 1152, 1194, 1229, 1294, 1308, 1346, 1412, 1426, 1435, 1466, 1496, 1758, 2222, 2247, 2276, 2960, 2981, 3017, 3044, 3063, 3099, 3650, 3851
Zero-point energy: 96.8 kcal/mol
Entropy at 298.15 K (vibrations below 60 cm^-1 counted as 60): 433.0 J/(mol K)
Rotational constants (GHz): 2.260, 0.809, 0.633

20
O=CC[C@H](C[SiH3])B(O)O C4H11BO3Si
O 0.133 1.762 2.839
C -0.381 0.676 2.665
C 0.148 -0.360 1.717
C -0.187 -0.012 0.244
C -0.133 -1.285 -0.620
Si -0.764 -1.130 -2.392
B 0.729 1.152 -0.340
O 0.925 1.140 -1.692
O 1.325 2.127 0.384
H -1.311 0.431 3.203
H -0.297 -1.322 1.973
H 1.229 -0.438 1.848
H -1.221 0.358 0.216
H 0.890 -1.672 -0.647
H -0.736 -2.064 -0.144
H 0.308 -1.007 -3.392
H -1.523 -2.362 -2.706
H -1.698 0.009 -2.503
H 1.458 1.885 -1.981
H 1.104 2.114 1.327